Calculated forces (hartree/bohr, ±0.00018) and positions (bohr), distorted molecules. Atoms in the order of the SMILES, hydrogens last

**Nc1ccc(O)[nH]1**

Energy above the relaxed shape: 0.1343 hartree

13
forces, positions
N -0.0071 -0.0068 -0.0055 2.947 2.533 -2.002
C 0.1357 0.1202 0.0879 1.067 0.901 -1.036
C -0.0910 -0.0904 -0.3876 -0.616 -0.573 -1.504
C -0.0691 -0.0564 0.1262 -2.102 -1.818 -0.100
C 0.0008 0.0023 0.0475 -1.110 -0.899 2.104
O 0.0007 0.0008 0.0037 -1.645 -1.303 4.580
N 0.0173 0.0168 0.0607 0.789 0.736 1.555
H -0.0003 -0.0007 -0.0005 4.327 1.575 -2.904
H -0.0007 0.0004 -0.0008 2.216 3.809 -3.213
H 0.0101 0.0109 0.0717 -0.964 -0.952 -4.098
H 0.0042 0.0035 -0.0087 -3.628 -3.153 -0.269
H 0.0004 0.0002 0.0000 -3.028 -2.469 4.672
H -0.0011 -0.0007 0.0055 1.828 1.699 2.814

**C#C[C@@H](F)COC(F)(F)F**

Energy above the relaxed shape: 0.0425 hartree

14
forces, positions
C 0.0297 0.0561 -0.1051 1.054 -3.701 5.043
C -0.0425 -0.0857 0.1623 1.627 -2.629 2.971
C 0.0080 0.0726 -0.0521 1.929 -1.406 0.724
F 0.0099 -0.0224 -0.0240 2.290 -3.013 -1.203
C 0.0325 -0.0181 -0.0402 -0.396 0.182 0.020
O 0.0427 -0.0675 0.0735 0.336 1.772 -2.254
C -0.1030 0.0543 -0.0707 -1.484 2.933 -3.145
F 0.0382 0.0165 0.0303 -3.517 1.456 -4.252
F -0.0071 0.0016 0.0176 -0.665 4.288 -5.136
F 0.0184 -0.0189 -0.0207 -2.755 4.504 -1.464
H -0.0024 -0.0076 0.0130 0.785 -4.498 6.829
H -0.0058 -0.0051 -0.0033 3.582 -0.120 0.843
H -0.0109 -0.0088 -0.0089 -1.836 -1.096 -0.568
H -0.0078 0.0329 0.0281 -1.088 1.241 1.501

**O=CC(C=O)/C=C\C1CC1**

Energy above the relaxed shape: 0.0147 hartree

20
forces, positions
O 0.0002 0.0032 -0.0021 4.235 -4.925 1.393
C -0.0130 -0.0120 0.0108 2.685 -3.262 1.231
C 0.0070 -0.0285 0.0006 3.212 -0.631 0.144
C 0.0077 0.0014 -0.0156 5.976 -0.439 -0.523
O -0.0019 -0.0019 0.0107 6.708 0.058 -2.637
C -0.0240 0.0105 -0.0263 1.438 -0.238 -1.965
C 0.0342 -0.0100 -0.0424 -1.026 0.461 -1.690
C -0.0741 0.0104 -0.0029 -2.236 1.048 0.622
C 0.0427 0.0304 -0.0421 -5.177 0.325 0.829
C 0.0079 -0.0392 0.0250 -4.343 3.063 0.500
H 0.0184 0.0095 -0.0095 0.667 -3.647 1.913
H -0.0066 0.0199 0.0178 2.902 0.592 1.695
H -0.0048 0.0009 -0.0013 7.348 -0.800 1.013
H -0.0053 0.0019 0.0144 2.198 -0.573 -3.880
H 0.0101 -0.0047 0.0151 -2.170 0.731 -3.439
H 0.0146 0.0009 0.0231 -1.273 0.846 2.331
H 0.0008 -0.0009 0.0044 -5.938 -0.573 -0.847
H -0.0110 -0.0082 0.0289 -5.787 -0.333 2.570
H -0.0020 0.0098 0.0107 -4.486 4.220 2.129
H -0.0008 0.0064 -0.0190 -4.716 3.984 -1.222

**CCC#CC[C@@H]1CO1**

Energy above the relaxed shape: 0.0439 hartree

18
forces, positions
C 0.0956 0.0483 0.0284 -2.738 -5.604 1.368
C -0.0090 0.0305 -0.0132 -3.497 -3.244 0.046
C -0.1773 -0.1465 0.0629 -1.384 -1.462 -0.626
C 0.1942 0.1369 -0.0574 0.211 -0.223 -1.273
C -0.0480 -0.0258 0.0398 2.521 1.455 -1.793
C 0.0100 0.0076 -0.0103 2.874 3.311 0.347
C -0.0298 -0.0246 -0.0568 1.978 5.911 0.269
O 0.0298 -0.0066 0.0114 4.435 5.434 -0.432
H -0.0180 -0.0050 -0.0262 -1.616 -5.106 3.180
H 0.0015 -0.0097 -0.0079 -1.350 -6.602 0.272
H -0.0617 -0.0444 0.0154 -4.124 -6.730 1.958
H 0.0020 -0.0013 0.0021 -4.867 -2.172 1.162
H 0.0048 0.0034 -0.0025 -4.556 -3.754 -1.656
H 0.0023 0.0219 -0.0289 2.053 2.383 -3.465
H 0.0067 -0.0071 -0.0029 4.201 0.344 -2.009
H 0.0040 -0.0049 0.0013 3.322 2.584 2.194
H -0.0062 0.0016 -0.0054 0.797 6.386 -1.321
H -0.0009 0.0258 0.0502 1.511 6.960 1.810